Calculated geometry (isolated molecules, Å, at the energy minimum)

**O=C(O)[C@@H](F)CO, C3H5FO3**

Rotational constants (GHz): 3.486, 2.311, 1.877

12
C3H5FO3
H -1.50 1.58 0.05
C -1.00 -0.12 -0.71
C 1.14 0.09 0.57
H -0.08 -1.67 0.48
F -0.92 -0.25 1.63
O -1.09 1.28 -0.76
H -1.99 -0.59 -0.68
O 1.50 0.86 1.41
H -0.49 -0.44 -1.62
O 1.90 -0.31 -0.47
C -0.21 -0.58 0.50
H 2.74 0.16 -0.40

**O=C(O)C[C@@H](F)C(=O)O, C4H5FO4**

Rotational constants (GHz): 2.588, 1.205, 1.110

14
C4H5FO4
O 1.68 1.32 -1.41
C -0.85 -1.13 -0.30
H -1.99 -2.50 -0.84
O -0.23 -1.13 -1.33
H -0.54 -0.78 1.78
C 0.67 0.60 0.67
H -1.44 0.48 0.95
O -1.87 -1.96 -0.05
H 0.80 1.29 1.51
C -0.60 -0.20 0.86
F 1.77 -0.24 0.67
O -0.26 2.21 -0.79
C 0.64 1.44 -0.60
H 2.22 0.58 -1.11

**O=C(O)C[C@@H](F)CBr, C4H6BrFO2**

Rotational constants (GHz): 1.975, 0.785, 0.665

14
C4H6BrFO2
O -0.27 -1.06 -2.47
H 0.24 -1.55 0.01
H -0.12 -0.57 -3.30
O -0.12 1.04 -1.69
H -1.19 1.03 0.78
H 1.15 1.50 0.40
H -1.48 -1.26 -0.17
H 0.80 1.49 2.15
C -0.48 0.23 0.98
F -0.90 -0.42 2.13
C -0.50 -0.78 -0.15
C -0.27 -0.14 -1.49
Br 2.28 -0.39 1.55
C 0.85 0.89 1.25

**O=C(O)C[C@@H](F)COc1ccccc1, C10H11FO3**

Rotational constants (GHz): 1.795, 0.262, 0.242

25
C10H11FO3
C -0.13 0.48 -2.16
H 1.12 -1.05 -1.35
C -0.71 1.83 -1.82
C -0.73 -1.15 2.18
C 1.00 -2.08 3.59
H 2.28 -1.12 0.60
H -1.76 -0.87 2.00
H 2.96 -2.13 2.73
H 0.08 2.56 -1.66
C 0.21 -0.93 1.17
F 0.76 0.63 -3.21
C 0.65 -0.12 -1.01
H -1.28 1.75 -0.89
O -0.27 -0.37 0.03
C -0.33 -1.72 3.38
H -2.37 3.89 -3.60
O -1.72 3.66 -2.92
H -0.92 -0.20 -2.48
H 1.31 -2.52 4.52
H 1.43 0.57 -0.69
C -1.66 2.32 -2.89
O -2.31 1.61 -3.61
C 1.92 -1.85 2.58
H -1.07 -1.89 4.15
C 1.54 -1.28 1.37

**O=C(O)C[C@@H](F)C[SiH3], C4H9FO2Si**

Rotational constants (GHz): 3.335, 0.805, 0.699

17
C4H9FO2Si
C -0.18 0.72 0.07
H 2.88 1.57 0.12
H 0.44 -0.80 1.44
H 2.23 1.37 2.42
H -1.89 -0.45 0.68
H 1.11 -0.94 -0.18
C -1.53 0.09 -0.20
H 0.18 1.21 -0.84
O -0.61 -0.96 -2.16
Si 2.43 0.63 1.17
O -2.66 -1.53 -1.48
H -2.27 0.87 -0.41
H 3.48 -0.38 1.39
C 0.86 -0.23 0.61
C -1.51 -0.84 -1.38
F -0.40 1.74 1.01
H -2.58 -2.08 -2.27

**O=C(O)C[C@@H](F)Cc1ccc(Cl)cc1, C10H10ClFO2**

Rotational constants (GHz): 1.014, 0.318, 0.274

24
C10H10ClFO2
C 0.44 2.73 1.52
H 1.74 -0.33 -1.94
C -1.35 -1.35 -0.75
H 0.54 1.99 -1.77
Cl 0.17 4.07 2.58
C 0.37 2.92 0.15
H 1.17 -0.56 1.60
H 0.15 3.90 -0.25
C 1.08 -0.60 -1.11
H 0.78 1.35 3.13
H 0.01 -2.04 -2.27
C -0.21 -1.12 -1.72
O -0.09 -3.15 0.25
F -0.67 -0.19 -2.65
O -2.11 -2.64 1.07
C -1.08 -2.47 0.22
H 1.55 -1.42 -0.57
C 0.95 0.41 1.19
H -2.25 -1.59 -1.30
H -1.87 -3.37 1.64
C 0.59 1.85 -0.70
C 0.88 0.58 -0.19
C 0.73 1.48 2.05
H -1.56 -0.44 -0.18